Bonds broken and formed (computed, isolated molecules, 298.15 K, bond dissociation enthalpies in kcal/mol, ±0.4 kcal/mol)

C#CC(O)Cl + methane, C → propyne, C#CC + OCCl; broken C-C in C#CC(O)Cl 116.5, C-H in methane, C 104.7; formed C-C in propyne, C#CC 126.2, C-H in OCCl 95.5; ΔH 221.2 - 221.7 = -0.5 kcal/mol